Reaction thermochemistry, computed (isolated molecules, 298.15 K, ±0.4 to 1 kcal/mol)

reaction                                                                                type                                             ΔH (kcal/mol)
COC1CCC(c2ccc(N)cc2)C1=O + O[N+](=O)[O-] -> COC1CCC(c2ccc(N)cc2[N+](=O)[O-])C1=O + O    nitration of the aromatic ring with nitric acid  -29.1
COC1CCC(c2ccc(N)cc2)C1=O + O[N+](=O)[O-] -> COC1CCC(c2ccc(N)c([N+](=O)[O-])c2)C1=O + O  nitration of the aromatic ring with nitric acid  -32.7
COC1CCC(c2ccc(N)cc2)C1=O + ClCl -> COC1C(=O)C(c2ccc(N)cc2)CC1Cl + Cl                    chlorination of a saturated carbon               -30.3
COC1CCC(c2ccc(N)cc2)C1=O + ClCl -> COC1CC(Cl)C(c2ccc(N)cc2)C1=O + Cl                    chlorination of a saturated carbon               -30.7
[N-]=[N+]=NCCCl + C -> CCN=[N+]=[N-] + CCl                                              exchange of groups with methane                  3.2
[N-]=[N+]=NCCCl + ClCl -> [N-]=[N+]=NC(Cl)CCl + Cl                                      chlorination of a saturated carbon               -29.0
[N-]=[N+]=NCCCl -> C=CN=[N+]=[N-] + Cl                                                  loss of hydrogen chloride                        11.2
[N-]=[N+]=NCCCl + C#C -> ClCCn1ccnn1                                                    addition of acetylene to the azide               -66.1